Bonds broken and formed (computed, gas phase, 298.15 K, bond dissociation enthalpies in kJ/mol, machine-learned potential, ±2 kJ/mol)

OCCC1CCC1Br + hydrogen bromide, Br -> bromine, BrBr + (2-hydroxyethyl)cyclobutane, OCCC1CCC1
Broken: Br-C in OCCC1CCC1Br 317.0, Br-H in hydrogen bromide, Br 364.7
Formed: Br-Br in bromine, BrBr 192.5, C-H in (2-hydroxyethyl)cyclobutane, OCCC1CCC1 421.8
ΔH = 681.7 - 614.3 = 67.4 kJ/mol

C#CC1CCC(Br)C1 + chloromethane, CCl -> propyne, C#CC + ClC1CCC(Br)C1
Broken: C-C in C#CC1CCC(Br)C1 509.4, C-Cl in chloromethane, CCl 349.7
Formed: C-C in propyne, C#CC 528.0, C-Cl in ClC1CCC(Br)C1 343.0
ΔH = 859.1 - 871.0 = -11.9 kJ/mol